# Reaction enthalpies from bond strengths, computed (gas phase, 298.15 K, bond dissociation enthalpies in kcal/mol, ±0.4 kcal/mol)

NC(=S)CCl + chlorine (ClCl) → NCl + S=C(Cl)CCl
Broken: N-C in NC(=S)CCl 101.6, Cl-Cl in chlorine (ClCl) 57.8
Formed: N-Cl in NCl 61.3, C-Cl in S=C(Cl)CCl 78.7
ΔH = 159.4 - 140.0 = 19.4 kcal/mol